**Conformers, calculated (gas phase, atoms numbered as in the SMILES, hydrogens last, machine-learned potential, ±0.4 kJ/mol)**

C=C[C@H](COC)N/C=C\CN:

conformer	shape	ΔE (kJ/mol)
1	C1-C2-C3-C4 -121°; C2-C3-C4-O5 -63°; C3-C4-O5-C6 -178°; C2-C3-N7-C8 -67°; C3-N7-C8-C9 159°; hydrogen bond N7-H···N11 2.17 Å	0.00
2	C1-C2-C3-C4 -112°; C2-C3-C4-O5 -178°; C3-C4-O5-C6 177°; C2-C3-N7-C8 -66°; C3-N7-C8-C9 -149°	4.33
3	C1-C2-C3-C4 -113°; C2-C3-C4-O5 -178°; C3-C4-O5-C6 178°; C2-C3-N7-C8 -66°; C3-N7-C8-C9 -152°	6.43
4	C1-C2-C3-C4 -121°; C2-C3-C4-O5 -64°; C3-C4-O5-C6 -178°; C2-C3-N7-C8 -62°; C3-N7-C8-C9 149°	7.79
5	C1-C2-C3-C4 -114°; C2-C3-C4-O5 -172°; C3-C4-O5-C6 -71°; C2-C3-N7-C8 -70°; C3-N7-C8-C9 -154°	9.10

N#Cc1ccc(N2CC2)cc1:

conformer	shape	ΔE (kJ/mol)
1	C5-C6-N7-C8 -57°	0.00
2	C5-C6-N7-C8 -34°	16.01

OCc1ccc(NC[C@H]2CN[C@H]3CC[C@H]3C2)cc1:

conformer	shape	ΔE (kJ/mol)
1	H19-O1-C2-C3 45°; O1-C2-C3-C4 -110°; C5-C6-N7-C8 17°; C6-N7-C8-C9 173°; N7-C8-C9-C10 -59°; hydrogen bond N7-H···N11 2.06 Å	0.00
2	H19-O1-C2-C3 47°; O1-C2-C3-C4 63°; C5-C6-N7-C8 17°; C6-N7-C8-C9 174°; N7-C8-C9-C10 -60°; hydrogen bond N7-H···N11 2.08 Å	0.56
3	H19-O1-C2-C3 46°; O1-C2-C3-C4 -106°; C5-C6-N7-C8 169°; C6-N7-C8-C9 -90°; N7-C8-C9-C10 69°	2.77
4	H19-O1-C2-C3 -48°; O1-C2-C3-C4 -62°; C5-C6-N7-C8 -165°; C6-N7-C8-C9 169°; N7-C8-C9-C10 168°	6.03
5	H19-O1-C2-C3 50°; O1-C2-C3-C4 -121°; C5-C6-N7-C8 -163°; C6-N7-C8-C9 175°; N7-C8-C9-C10 58°	9.96

OCc1ccc(NC[C@H]2CN[C@H]3CC[C@@H]3C2)cc1:

conformer	shape	ΔE (kJ/mol)
1	H19-O1-C2-C3 -46°; O1-C2-C3-C4 -66°; C5-C6-N7-C8 -165°; C6-N7-C8-C9 171°; N7-C8-C9-C10 -56°; C8 on C9 axial; C13 on C12 equatorial; C14 on C15 equatorial; hydrogen bond N7-H···N11 2.11 Å	0.00
2	H19-O1-C2-C3 49°; O1-C2-C3-C4 -115°; C5-C6-N7-C8 17°; C6-N7-C8-C9 172°; N7-C8-C9-C10 -56°; C8 on C9 axial; C13 on C12 equatorial; C14 on C15 equatorial; hydrogen bond N7-H···N11 2.11 Å	0.08
3	H19-O1-C2-C3 49°; O1-C2-C3-C4 64°; C5-C6-N7-C8 166°; C6-N7-C8-C9 88°; N7-C8-C9-C10 70°; C8 on C9 axial; C13 on C12 equatorial; C14 on C15 equatorial	3.38
4	H19-O1-C2-C3 -50°; O1-C2-C3-C4 119°; C5-C6-N7-C8 17°; C6-N7-C8-C9 177°; N7-C8-C9-C10 171°; C8 on C9 axial; C13 on C12 equatorial; C14 on C15 equatorial	8.50
5	H19-O1-C2-C3 47°; O1-C2-C3-C4 -115°; C5-C6-N7-C8 -165°; C6-N7-C8-C9 172°; N7-C8-C9-C10 169°; C8 on C9 axial; C13 on C12 equatorial; C14 on C15 equatorial	9.10